## Calculated torsional energies (gas phase, the rest relaxed at each angle, atoms numbered as in the SMILES, hydrogens last, from a machine-learned potential, ±0.4 kJ/mol)

### CSC1=CCCC1

C1-S2-C3-C4 angle (degrees): energy (kJ/mol)
0: 0
30: 6
60: 16
90: 15
120: 9
150: 7
180: 12
210: 7
240: 9
270: 15
300: 16
330: 6

### O=C1C[C@@H](c2ccncc2)CO1

C3-C4-C5-C6 angle (degrees): energy (kJ/mol)
0: 4
30: 0
60: 0
90: 1
120: 7
150: 11
180: 4
210: 0
240: 0
270: 1
300: 7
330: 11

### CSc1ccccc1

C1-S2-C3-C4 angle (degrees): energy (kJ/mol)
0: 0
30: 2
60: 4
90: 4
120: 4
150: 2
180: 0
210: 2
240: 4
270: 4
300: 4
330: 2

### N/N=C/[C@@H]1CO1

N2-C3-C4-C5 angle (degrees): energy (kJ/mol)
0: 9
30: 12
60: 14
90: 18
120: 22
150: 17
180: 5
210: 0
240: 5
270: 12
300: 11
330: 8

### C[Si](C)(C)[N@@]1C[C@@H]1CCl

C6-C7-C8-Cl9 angle (degrees): energy (kJ/mol)
0: 13
30: 16
60: 7
90: 1
120: 7
150: 15
180: 7
210: 0
240: 9
270: 23
300: 17
330: 9